# Computed bonds broken and formed (gas phase, 298.15 K, bond dissociation enthalpies in kJ/mol, from a machine-learned potential, ±2 kJ/mol)

O=CCCc1cccc([N+](=O)[O-])c1 + Cl (hydrogen chloride) -> O=CC(Cl)Cc1cccc([N+](=O)[O-])c1 + [H][H] (hydrogen); broken C-H in O=CCCc1cccc([N+](=O)[O-])c1 381.0, Cl-H in Cl (hydrogen chloride) 431.1; formed C-Cl in O=CC(Cl)Cc1cccc([N+](=O)[O-])c1 306.1, H-H in [H][H] (hydrogen) 435.4; ΔH 812.1 - 741.5 = 70.6 kJ/mol

C=CCC(N)CNC(C)=O + O (water) -> C=CCC(O)CNC(C)=O + N (ammonia); broken C-N in C=CCC(N)CNC(C)=O 371.3, O-H in O (water) 496.4; formed C-O in C=CCC(O)CNC(C)=O 413.1, N-H in N (ammonia) 448.6; ΔH 867.7 - 861.7 = 6.0 kJ/mol

C=CCC(=O)N=CCC(C)=O + Cl (hydrogen chloride) -> C=CCC(=O)N=CC(Cl)C(C)=O + [H][H] (hydrogen); broken C-H in C=CCC(=O)N=CCC(C)=O 360.3, Cl-H in Cl (hydrogen chloride) 431.1; formed C-Cl in C=CCC(=O)N=CC(Cl)C(C)=O 273.8, H-H in [H][H] (hydrogen) 435.4; ΔH 791.4 - 709.2 = 82.2 kJ/mol